Isomers, calculated (isolated molecules, 298.15 K)

C7H12Si (±0.8 kJ/mol):

isomer,ΔH relative to the lowest isomer listed (kJ/mol)
CC#C[C@H]1CC[C@@H]1[SiH3],0.7
CC#C[C@H]1CC[C@H]1[SiH3],0.0

C15H27ClN2O4 (±1.3 kJ/mol):

isomer,ΔH relative to the lowest isomer listed (kJ/mol)
CO[C@H]1CCCOC[C@H]1NC[C@H]1CCC[C@@]1(Cl)C(=O)OCN,16.0
CO[C@H]1CCCOC[C@H]1NC[C@H]1CCC[C@]1(Cl)C(=O)OCN,14.5
CO[C@H]1CCCOC[C@H]1NC[C@@H]1CCC[C@]1(Cl)C(=O)OCN,9.3
CO[C@H]1CCCOC[C@@H]1NC[C@H]1CCC[C@@]1(Cl)C(=O)OCN,0.0

C6H8O4 (±0.8 kJ/mol):

isomer,ΔH relative to the lowest isomer listed (kJ/mol)
C#CC[C@H](O)[C@H](O)C(=O)O,6.5
C#CC[C@H](O)[C@@H](O)C(=O)O,0.0

C10H11NO (±2 kJ/mol):

isomer,ΔH relative to the lowest isomer listed (kJ/mol)
COCCc1cccc(C#N)c1,85.1
N#CCc1cccc(CCO)c1,49.0
N#Cc1cccc(CCCO)c1,43.4
C=CCC(=O)Nc1ccccc1,31.4
C=Cc1cccc(CC(N)=O)c1,0.0